Computed conformers (isolated molecules, atoms numbered as in the SMILES, hydrogens last, machine-learned potential, ±0.004 eV)

CC(CCO)CCO:

| conformer | shape | relative energy (eV) |
| --- | --- | --- |
| 1 | C1-C2-C3-C4 -176°; C2-C3-C4-O5 55°; C3-C4-O5-H17 58°; C1-C2-C6-C7 128°; C2-C6-C7-O8 71°; hydrogen bond O8-H···O5 1.95 Å | 0.000 |
| 2 | C1-C2-C3-C4 -62°; C2-C3-C4-O5 -62°; C3-C4-O5-H17 60°; C1-C2-C6-C7 59°; C2-C6-C7-O8 56° | 0.051 |
| 3 | C1-C2-C3-C4 174°; C2-C3-C4-O5 -58°; C3-C4-O5-H17 179°; C1-C2-C6-C7 -58°; C2-C6-C7-O8 -63° | 0.061 |
| 4 | C1-C2-C3-C4 56°; C2-C3-C4-O5 58°; C3-C4-O5-H17 178°; C1-C2-C6-C7 -173°; C2-C6-C7-O8 175° | 0.069 |
| 5 | C1-C2-C3-C4 -56°; C2-C3-C4-O5 -58°; C3-C4-O5-H17 -178°; C1-C2-C6-C7 172°; C2-C6-C7-O8 -172° | 0.078 |

C[C@@H](CCO)C[N+](=O)[O-]:

| conformer | shape | relative energy (eV) |
| --- | --- | --- |
| 1 | C1-C2-C3-C4 -179°; C2-C3-C4-O5 51°; C3-C4-O5-H18 176°; C1-C2-C6-N7 -62°; C2-C6-N7-O8 92° | 0.000 |
| 2 | C1-C2-C3-C4 -171°; C2-C3-C4-O5 -74°; C3-C4-O5-H18 -177°; C1-C2-C6-N7 58°; C2-C6-N7-O8 62° | 0.015 |
| 3 | C1-C2-C3-C4 -179°; C2-C3-C4-O5 51°; C3-C4-O5-H18 69°; C1-C2-C6-N7 -62°; C2-C6-N7-O8 94° | 0.022 |
| 4 | C1-C2-C3-C4 -60°; C2-C3-C4-O5 -57°; C3-C4-O5-H18 -179°; C1-C2-C6-N7 60°; C2-C6-N7-O8 65° | 0.029 |
| 5 | C1-C2-C3-C4 -63°; C2-C3-C4-O5 -57°; C3-C4-O5-H18 -177°; C1-C2-C6-N7 -63°; C2-C6-N7-O8 -88° | 0.034 |

C[C@@H](CCc1ccccc1)CS(C)(=O)=O:

| conformer | shape | relative energy (eV) |
| --- | --- | --- |
| 1 | C1-C2-C3-C4 -152°; C2-C3-C4-C5 -62°; C3-C4-C5-C6 -78°; C1-C2-C11-S12 79°; C2-C11-S12-C13 167° | 0.000 |
| 2 | C1-C2-C3-C4 -178°; C2-C3-C4-C5 49°; C3-C4-C5-C6 -120°; C1-C2-C11-S12 70°; C2-C11-S12-C13 55° | 0.012 |
| 3 | C1-C2-C3-C4 67°; C2-C3-C4-C5 -180°; C3-C4-C5-C6 -75°; C1-C2-C11-S12 175°; C2-C11-S12-C13 -167° | 0.023 |
| 4 | C1-C2-C3-C4 -61°; C2-C3-C4-C5 -54°; C3-C4-C5-C6 124°; C1-C2-C11-S12 166°; C2-C11-S12-C13 -168° | 0.045 |
| 5 | C1-C2-C3-C4 -64°; C2-C3-C4-C5 -62°; C3-C4-C5-C6 103°; C1-C2-C11-S12 66°; C2-C11-S12-C13 165° | 0.055 |

C[C@@H](CCl)CC#N:

| conformer | shape | relative energy (eV) |
| --- | --- | --- |
| 1 | C1-C2-C3-Cl4 -175°; C1-C2-C5-C6 -62° | 0.000 |
| 2 | C1-C2-C3-Cl4 62°; C1-C2-C5-C6 175° | 0.012 |
| 3 | C1-C2-C3-Cl4 -65°; C1-C2-C5-C6 -63° | 0.047 |
| 4 | C1-C2-C3-Cl4 -64°; C1-C2-C5-C6 176° | 0.052 |
| 5 | C1-C2-C3-Cl4 -64°; C1-C2-C5-C6 61° | 0.065 |

15
C[C@@H](CCl)CC#N conformer 1, 0.000 eV
C -0.233 -0.502 -1.446
C 0.549 -0.166 -0.182
C 0.623 1.342 -0.026
Cl 1.654 1.823 1.351
C -0.064 -0.839 1.053
C -1.434 -0.381 1.290
N -2.510 0.015 1.436
H -1.253 -0.121 -1.384
H -0.285 -1.581 -1.592
H 0.242 -0.066 -2.323
H 1.568 -0.548 -0.273
H 1.057 1.797 -0.912
H -0.362 1.768 0.151
H 0.529 -0.620 1.940
H -0.080 -1.919 0.916

15
C[C@@H](CCl)CC#N conformer 2, 0.012 eV
C -0.372 1.550 0.560
C -0.007 0.078 0.441
C -1.203 -0.792 0.090
Cl -1.914 -0.359 -1.496
C 1.141 -0.101 -0.559
C 1.605 -1.487 -0.613
N 1.937 -2.594 -0.620
H -0.694 1.947 -0.402
H 0.483 2.131 0.902
H -1.184 1.690 1.272
H 0.336 -0.283 1.415
H -0.926 -1.840 0.024
H -1.994 -0.671 0.824
H 1.979 0.535 -0.282
H 0.813 0.196 -1.556

15
C[C@@H](CCl)CC#N conformer 3, 0.047 eV
C 1.116 -1.005 -0.178
C 0.367 0.169 0.432
C 0.278 1.353 -0.517
Cl 1.889 2.042 -0.854
C -1.051 -0.238 0.865
C -1.873 -0.669 -0.267
N -2.496 -0.995 -1.185
H 0.605 -1.361 -1.074
H 1.177 -1.832 0.529
H 2.126 -0.714 -0.454
H 0.884 0.501 1.334
H -0.149 1.059 -1.474
H -0.317 2.157 -0.093
H -1.558 0.593 1.356
H -0.997 -1.059 1.579

15
C[C@@H](CCl)CC#N conformer 4, 0.052 eV
C 0.496 -0.001 1.598
C 0.181 0.339 0.150
C 1.063 -0.424 -0.823
Cl 2.779 0.032 -0.651
C -1.291 0.017 -0.142
C -1.699 0.408 -1.491
N -1.985 0.726 -2.565
H 0.324 -1.063 1.787
H -0.135 0.572 2.276
H 1.535 0.220 1.828
H 0.338 1.407 -0.018
H 1.003 -1.496 -0.644
H 0.791 -0.216 -1.855
H -1.930 0.533 0.573
H -1.472 -1.053 -0.023